Computed reaction enthalpies from bond strengths (isolated molecules, 298.15 K, bond dissociation enthalpies in kcal/mol, from a machine-learned potential, ±0.5 kcal/mol)

C=Cn1cnnn1 + bromine, BrBr → BrC=Cn1cnnn1 + hydrogen bromide, Br; broken C-H in C=Cn1cnnn1 113.1, Br-Br in bromine, BrBr 46.0; formed C-Br in BrC=Cn1cnnn1 79.5, H-Br in hydrogen bromide, Br 87.2; ΔH 159.1 - 166.7 = -7.6 kcal/mol